## Bond lengths and angles (computed, isolated molecules, atoms numbered as in the SMILES, hydrogens last)

### C(=C\c1csnn1)/c1cccnc1

bond,length (Å)
C1=C2,1.342
C2-C3,1.454
C3:C4,1.374
C4:S5,1.683
S5:N6,1.689
N6:N7,1.280
C1-C8,1.461
C8:C9,1.398
C9:C10,1.383
C10:C11,1.392
C11:N12,1.334
N12:C13,1.333
N7:C3,1.375
C13:C8,1.398
C1-H14,1.084
C2-H15,1.083
C4-H16,1.076
C9-H17,1.081
C10-H18,1.080
C11-H19,1.082
C13-H20,1.084

angle,value (degrees)
C2-C1-C8,125.8
C1-C2-C3,123.3
C2-C3-C4,126.4
C2-C3-N7,120.8
C4-C3-N7,112.8
C3-C4-S5,108.6
C4-S5-N6,92.7
S5-N6-N7,111.4
N6-N7-C3,114.6
C1-C8-C9,124.4
C1-C8-C13,118.7
C9-C8-C13,116.9
C8-C9-C10,119.1
C9-C10-C11,118.9

### C(=C/c1nc[nH]n1)/OC[C@@H]1C[C@H]2NCC[C@H]2O1

bond,length (Å)
C1=C2,1.339
C2-C3,1.449
C3:N4,1.371
N4:C5,1.315
C5:N6,1.341
N6:N7,1.349
C1-O8,1.346
O8-C9,1.425
C9-C10,1.513
C10-C11,1.524
C11-C12,1.534
C12-N13,1.471
N13-C14,1.468
C14-C15,1.530
C15-C16,1.521
C16-O17,1.432
N7:C3,1.330
O17-C10,1.421
C16-C12,1.552
C1-H18,1.084
C2-H19,1.079
C5-H20,1.076
N6-H21,1.003
C9-H22,1.092
C9-H23,1.095
C10-H24,1.091
C11-H25,1.089
C11-H26,1.088
C12-H27,1.086
N13-H28,1.013
C14-H29,1.092
C14-H30,1.088
C15-H31,1.089
C15-H32,1.092
C16-H33,1.090

angle,value (degrees)
C2-C1-O8,124.3
C1-C2-C3,127.7
C2-C3-N4,126.3
C2-C3-N7,119.7
N4-C3-N7,114.1
C3-N4-C5,102.9
N4-C5-N6,110.3
C5-N6-N7,110.3
N6-N7-C3,102.4
C1-O8-C9,114.7
O8-C9-C10,108.7
C9-C10-C11,114.0
C9-C10-O17,111.4
C11-C10-O17,105.1

### C(=C\c1nc[nH]n1)/OC[C@@H]1C[C@@H]2NCC[C@@H]2O1

bond,length (Å)
C1=C2,1.339
C2-C3,1.452
C3:N4,1.370
N4:C5,1.314
C5:N6,1.342
N6:N7,1.354
C1-O8,1.348
O8-C9,1.419
C9-C10,1.509
C10-C11,1.544
C11-C12,1.520
C12-N13,1.462
N13-C14,1.466
C14-C15,1.550
C15-C16,1.524
C16-O17,1.428
N7:C3,1.326
O17-C10,1.423
C16-C12,1.532
C1-H18,1.080
C2-H19,1.078
C5-H20,1.076
N6-H21,1.003
C9-H22,1.092
C9-H23,1.094
C10-H24,1.096
C11-H25,1.088
C11-H26,1.088
C12-H27,1.091
N13-H28,1.015
C14-H29,1.087
C14-H30,1.091
C15-H31,1.088
C15-H32,1.089
C16-H33,1.094

angle,value (degrees)
C2-C1-O8,127.2
C1-C2-C3,120.3
C2-C3-N4,124.0
C2-C3-N7,121.7
N4-C3-N7,114.4
C3-N4-C5,102.9
N4-C5-N6,110.3
C5-N6-N7,110.3
N6-N7-C3,102.2
C1-O8-C9,116.6
O8-C9-C10,108.6
C9-C10-C11,114.8
C9-C10-O17,108.2
C11-C10-O17,107.1

### C(=C/c1ncc2cccnc2n1)/c1ccccc1

bond,length (Å)
C1=C2,1.343
C2-C3,1.469
C3:N4,1.370
N4:C5,1.306
C5:C6,1.415
C6:C7,1.409
C7:C8,1.368
C8:C9,1.415
C9:N10,1.315
N10:C11,1.358
C11:N12,1.355
C1-C13,1.471
C13:C14,1.396
C14:C15,1.390
C15:C16,1.390
C16:C17,1.392
C17:C18,1.388
N12:C3,1.318
C18:C13,1.397
C11:C6,1.410
C1-H19,1.085
C2-H20,1.082
C5-H21,1.086
C7-H22,1.082
C8-H23,1.080
C9-H24,1.083
C14-H25,1.082
C15-H26,1.081
C16-H27,1.081
C17-H28,1.081
C18-H29,1.081

angle,value (degrees)
C2-C1-C13,128.7
C1-C2-C3,127.9
C2-C3-N4,117.6
C2-C3-N12,115.9
N4-C3-N12,126.4
C3-N4-C5,116.3
N4-C5-C6,122.9
C5-C6-C7,124.4
C5-C6-C11,116.3
C7-C6-C11,119.3
C6-C7-C8,118.0
C7-C8-C9,118.5
C8-C9-N10,125.1
C9-N10-C11,116.8